Distorted molecules, computed positions (Å) and forces (kcal/mol/Å, ±0.2). Atoms in the order of the SMILES, hydrogens last

CC/N=C\C1CCC1

Energy above the relaxed shape: 13.5 kcal/mol

atom x y z Fx Fy Fz
C1 1.545 0.809 -2.284 -3.8 30.0 0.9
C2 0.802 1.750 -1.272 -25.5 -218.6 53.3
N3 1.429 1.450 0.056 0.7 26.8 -11.1
C4 0.822 0.784 0.952 -3.9 1.0 -10.1
C5 -0.520 0.114 0.864 -1.6 1.4 0.7
C6 -0.663 -1.157 -0.018 1.3 -0.1 -0.1
C7 -1.598 -1.740 1.061 0.1 -0.1 0.2
C8 -0.985 -0.739 2.064 0.3 -0.2 0.1
H9 1.476 -0.254 -2.060 -5.3 4.3 6.9
H10 2.597 1.088 -2.292 1.4 -1.9 -2.0
H11 1.131 0.980 -3.278 2.0 -1.8 -1.9
H12 0.862 2.682 -1.491 11.6 136.8 -30.3
H13 -0.265 1.348 -1.245 22.0 24.5 -5.4
H14 1.350 0.658 1.898 2.4 -2.7 -0.9
H15 -1.295 0.834 0.595 -0.3 0.1 -0.2
H16 0.283 -1.698 -0.059 -0.6 0.2 -0.1
H17 -1.045 -1.031 -1.029 -0.1 0.1 -0.1
H18 -1.516 -2.800 1.285 0.0 0.0 0.0
H19 -2.638 -1.499 0.851 -0.1 0.0 0.0
H20 -0.125 -1.174 2.575 -0.1 0.0 -0.1
H21 -1.639 -0.277 2.799 -0.2 0.2 0.1

C#CCCC(O)(O)[N+](=O)[O-]

Energy above the relaxed shape: 5.9 kcal/mol

atom x y z Fx Fy Fz
C1 -2.606 1.159 0.939 34.5 4.7 -16.4
C2 -1.526 1.364 0.416 -31.7 0.6 18.8
C3 -0.221 1.628 -0.165 -20.0 3.2 -39.8
C4 0.328 0.377 -0.887 18.5 42.1 5.8
C5 0.607 -0.692 0.088 5.3 -64.6 24.2
O6 -0.504 -1.387 0.602 17.3 7.8 -11.9
O7 1.456 -0.294 1.079 -15.6 65.6 -37.5
N8 1.298 -1.896 -0.645 11.0 22.7 -14.9
O9 2.044 -2.569 0.032 -0.2 -10.0 4.6
O10 1.108 -2.008 -1.846 -3.2 -5.6 7.0
H11 -3.527 0.973 1.403 -12.4 -2.3 5.0
H12 -0.355 2.448 -0.921 7.0 -15.7 16.2
H13 0.440 1.949 0.601 16.1 7.5 12.6
H14 -0.347 0.038 -1.635 -11.5 -7.5 -11.2
H15 1.269 0.678 -1.370 -6.0 -6.5 2.8
H16 -1.136 -0.702 0.787 -21.2 8.3 8.5
H17 1.747 -1.001 1.591 12.0 -50.3 26.3